# Vibrations (calculated, isolated molecules, harmonic)

## C#Cc1cc([C@@H](N)C(F)(F)F)c([C@H](SC)C(=O)c2nnon2)[nH]1, C12H10F3N5O2S

Vibrational wavenumbers, cm⁻¹: 17, 34, 40, 47, 55, 73, 79, 86, 110, 119, 146, 163, 181, 204, 215, 221, 231, 239, 289, 297, 311, 332, 362, 378, 399, 450, 464, 506, 526, 554, 591, 593, 598, 602, 614, 633, 656, 669, 686, 695, 707, 715, 741, 761, 790, 813, 833, 848, 883, 960, 966, 988, 990, 1025, 1031, 1049, 1096, 1106, 1145, 1162, 1192, 1201, 1225, 1226, 1264, 1293, 1309, 1334, 1357, 1364, 1377, 1415, 1445, 1471, 1483, 1487, 1501, 1520, 1552, 1620, 1670, 1750, 2172, 3043, 3060, 3119, 3138, 3152, 3271, 3461, 3481, 3585, 3620
Zero-point energy: 140.4 kcal/mol
Entropy at 298.15 K (vibrations below 60 cm^-1 counted as 60): 650.7 J/(mol K)
Rotational constants (GHz): 0.340, 0.162, 0.127

## C#Cc1cc(C)cc2c1c(C)cc1onnc12, C14H10N2O

Vibrational wavenumbers, cm⁻¹: 42, 67, 105, 127, 149, 152, 195, 259, 260, 304, 315, 324, 340, 377, 385, 428, 466, 487, 528, 545, 580, 600, 610, 628, 641, 655, 656, 715, 740, 795, 804, 862, 870, 889, 927, 972, 994, 1021, 1030, 1064, 1066, 1082, 1132, 1180, 1226, 1249, 1273, 1297, 1364, 1389, 1411, 1421, 1427, 1435, 1457, 1484, 1492, 1493, 1502, 1510, 1556, 1634, 1644, 1678, 2155, 3042, 3056, 3108, 3133, 3135, 3137, 3185, 3188, 3213, 3458
Zero-point energy: 127.4 kcal/mol
Entropy at 298.15 K (vibrations below 60 cm^-1 counted as 60): 489.1 J/(mol K)
Rotational constants (GHz): 0.717, 0.421, 0.266

## C#Cc1cc(C=C)cc(OC(=O)[C@@H]2CCS[C@@H](C(=O)O)C2)c1, C17H16O4S

Vibrational wavenumbers, cm⁻¹: 4, 13, 21, 29, 46, 54, 77, 108, 121, 124, 153, 166, 207, 218, 226, 257, 265, 285, 322, 340, 360, 370, 399, 456, 468, 474, 503, 522, 531, 588, 594, 599, 627, 632, 662, 663, 672, 678, 710, 727, 730, 791, 805, 817, 850, 889, 900, 905, 924, 930, 937, 943, 970, 1008, 1015, 1016, 1028, 1059, 1071, 1075, 1131, 1158, 1166, 1169, 1174, 1186, 1216, 1252, 1271, 1284, 1302, 1317, 1332, 1334, 1336, 1339, 1348, 1387, 1410, 1428, 1450, 1470, 1472, 1477, 1487, 1493, 1630, 1652, 1683, 1797, 1812, 2168, 3035, 3049, 3056, 3082, 3095, 3101, 3107, 3115, 3155, 3162, 3195, 3207, 3216, 3249, 3462, 3769
Zero-point energy: 184.6 kcal/mol
Entropy at 298.15 K (vibrations below 60 cm^-1 counted as 60): 635.1 J/(mol K)
Rotational constants (GHz): 0.561, 0.105, 0.094

## C#Cc1cc(C=C)cc(OC(=O)[C@@H]2CCS[C@H](C(=O)O)C2)c1, C17H16O4S

Vibrational wavenumbers, cm⁻¹: 4, 20, 28, 30, 32, 46, 85, 101, 104, 120, 145, 173, 202, 213, 224, 241, 277, 298, 304, 353, 365, 394, 412, 417, 464, 470, 503, 510, 542, 555, 583, 608, 622, 629, 634, 663, 671, 673, 698, 729, 737, 779, 788, 852, 884, 893, 895, 910, 912, 928, 934, 947, 976, 1010, 1016, 1019, 1033, 1059, 1079, 1086, 1118, 1144, 1158, 1170, 1175, 1182, 1228, 1239, 1269, 1271, 1301, 1312, 1327, 1335, 1336, 1337, 1343, 1375, 1412, 1419, 1440, 1472, 1474, 1481, 1492, 1497, 1634, 1647, 1684, 1814, 1817, 2169, 3032, 3037, 3040, 3049, 3054, 3103, 3107, 3112, 3156, 3163, 3194, 3208, 3216, 3248, 3463, 3768
Zero-point energy: 184.3 kcal/mol
Entropy at 298.15 K (vibrations below 60 cm^-1 counted as 60): 637.7 J/(mol K)
Rotational constants (GHz): 0.454, 0.111, 0.099